Calculated bond dissociation enthalpy by substituent (gas phase, 298.15 K, ±0.6 kcal/mol)

{"substituent": "propynyl", "molecule": "CC#CCN(C)C(=O)Cc1ccc(C#N)cc1", "product": "CC#C[CH]N(C)C(=O)Cc1ccc(C#N)cc1 + [H]", "bond_dissociation_enthalpy_kcal_per_mol": 83.6}
{"substituent": "cyano", "molecule": "CN(CC#N)C(=O)Cc1ccc(C#N)cc1", "product": "CN([CH]C#N)C(=O)Cc1ccc(C#N)cc1 + [H]", "bond_dissociation_enthalpy_kcal_per_mol": 85.0}
{"substituent": "dimethylphosphino", "molecule": "CN(CP(C)C)C(=O)Cc1ccc(C#N)cc1", "product": "CN([CH]P(C)C)C(=O)Cc1ccc(C#N)cc1 + [H]", "bond_dissociation_enthalpy_kcal_per_mol": 90.0}
{"substituent": "methylthio", "molecule": "CSCN(C)C(=O)Cc1ccc(C#N)cc1", "product": "CS[CH]N(C)C(=O)Cc1ccc(C#N)cc1 + [H]", "bond_dissociation_enthalpy_kcal_per_mol": 92.4}
{"substituent": "H", "molecule": "CN(C)C(=O)Cc1ccc(C#N)cc1", "product": "[CH2]N(C)C(=O)Cc1ccc(C#N)cc1 + [H]", "bond_dissociation_enthalpy_kcal_per_mol": 92.5}
{"substituent": "oxiranyl", "molecule": "CN(CC1CO1)C(=O)Cc1ccc(C#N)cc1", "product": "CN([CH]C1CO1)C(=O)Cc1ccc(C#N)cc1 + [H]", "bond_dissociation_enthalpy_kcal_per_mol": 95.0}
{"substituent": "bromo", "molecule": "CN(CBr)C(=O)Cc1ccc(C#N)cc1", "product": "CN([CH]Br)C(=O)Cc1ccc(C#N)cc1 + [H]", "bond_dissociation_enthalpy_kcal_per_mol": 97.0}